Distorted molecules, computed positions (Å) and forces (eV/Å, ±0.009). Atoms in the order of the SMILES, hydrogens last

CN(/C=C/C1CCC1)Cc1ccco1:

Energy above the relaxed shape: 0.257 eV

31
positions, forces
C -2.187 -1.207 0.320 -0.084 0.233 0.182
N -1.978 0.145 -0.149 0.152 0.923 -0.192
C -0.767 0.394 -0.786 -0.018 -0.131 -0.062
C 0.167 -0.502 -1.139 0.028 0.020 -0.004
C 1.383 -0.136 -1.910 -0.028 -0.003 0.010
C 2.771 -0.589 -1.388 0.004 -0.007 -0.031
C 3.206 -0.804 -2.853 -0.001 -0.007 0.013
C 1.711 -0.894 -3.224 0.016 0.008 0.010
C -2.375 1.254 0.762 -1.223 -5.386 2.901
C -1.635 1.153 2.089 0.045 0.625 -0.621
C -0.419 1.625 2.471 -0.012 -0.045 0.072
C -0.218 1.187 3.819 0.052 0.003 -0.009
C -1.324 0.482 4.152 0.042 -0.005 0.027
O -2.199 0.445 3.112 -0.190 0.050 -0.291
H -2.137 -1.894 -0.523 0.001 0.060 -0.010
H -3.175 -1.277 0.771 -0.010 -0.006 0.013
H -1.441 -1.515 1.064 0.003 0.003 0.007
H -0.623 1.439 -1.040 0.021 -0.011 -0.021
H 0.053 -1.547 -0.876 0.002 0.002 -0.003
H 1.399 0.940 -2.101 0.005 -0.015 0.001
H 3.333 0.108 -0.770 0.015 0.012 0.010
H 2.681 -1.540 -0.862 -0.001 -0.004 0.002
H 3.661 0.096 -3.264 0.001 0.006 -0.005
H 3.842 -1.657 -3.078 -0.002 -0.001 0.000
H 1.376 -0.455 -4.161 0.000 -0.003 -0.004
H 1.354 -1.923 -3.162 -0.002 0.004 -0.001
H -2.247 2.143 0.319 0.504 3.132 -1.644
H -3.448 1.052 1.010 0.698 0.548 -0.335
H 0.251 2.206 1.862 -0.009 -0.001 0.009
H 0.632 1.374 4.451 -0.003 -0.002 0.010
H -1.633 -0.029 5.045 -0.001 -0.004 -0.032

C#C[C@H]1COC(=O)[C@@H]1c1cccs1:

Energy above the relaxed shape: 5.400 eV

21
positions, forces
C -0.480 -0.236 -3.435 1.484 1.762 0.776
C 0.345 0.101 -2.564 -2.592 -2.638 1.640
C 0.896 -0.233 -1.158 -0.629 -4.596 -3.562
C 2.281 0.032 -1.498 3.265 -5.473 8.051
O 2.866 0.446 0.105 -3.161 -1.117 -1.332
C 1.637 0.670 0.915 5.933 1.959 -2.469
O 1.915 1.206 1.954 -2.149 -1.002 -0.019
C 0.472 0.537 -0.051 -1.119 6.439 2.890
C -0.696 0.328 0.798 -2.264 -3.139 0.789
C -0.749 -0.362 2.035 1.255 0.968 1.112
C -2.015 -0.794 2.511 -1.183 3.616 -8.106
C -3.019 -0.428 1.443 5.660 -0.329 2.150
S -2.274 0.335 0.041 -0.215 -0.892 2.097
H -1.020 0.135 -4.260 -0.533 -0.412 -0.754
H 0.704 -1.333 -0.728 0.477 1.704 -1.972
H 2.539 0.843 -1.872 1.105 7.731 -3.702
H 3.142 -0.611 -1.753 -1.459 -0.929 -0.010
H 0.228 1.635 -0.434 1.228 -1.525 0.631
H 0.121 -0.364 2.777 -1.031 -0.170 -1.563
H -2.189 -1.117 3.432 -0.989 -1.527 3.476
H -3.991 -0.689 1.484 -3.083 -0.431 -0.124